Computed bonds broken and formed (gas phase, 298.15 K, bond dissociation enthalpies in kJ/mol, ±2 kJ/mol):

CN(C)CCCC(C)(C)C + chloromethane (CCl) -> neopentane (CC(C)(C)C) + CN(C)CCCCl; broken C-C in CN(C)CCCC(C)(C)C 358.7, C-Cl in chloromethane (CCl) 349.7; formed C-C in neopentane (CC(C)(C)C) 366.4, C-Cl in CN(C)CCCCl 358.1; ΔH 708.4 - 724.5 = -16.1 kJ/mol

CC(=O)NC(C)(C)CC(C)(C)C + hydrogen bromide (Br) -> CC(=O)NC(C)(C)CBr + isobutane (CC(C)C); broken C-C in CC(=O)NC(C)(C)CC(C)(C)C 347.5, Br-H in hydrogen bromide (Br) 364.7; formed C-Br in CC(=O)NC(C)(C)CBr 308.5, C-H in isobutane (CC(C)C) 404.9; ΔH 712.2 - 713.4 = -1.2 kJ/mol